Conformers (calculated, gas phase, atoms numbered as in the SMILES, hydrogens last, ±0.1 kcal/mol):

C#CCCC(=O)OC(=O)CCCl:

conformer: shape, ΔE (kcal/mol)
1: C2-C3-C4-C5 -54°; C3-C4-C5-O6 133°; C4-C5-O7-C8 163°; C5-O7-C8-O9 149°; O7-C8-C10-C11 -158°, 0.00
2: C2-C3-C4-C5 -180°; C3-C4-C5-O6 -13°; C4-C5-O7-C8 49°; C5-O7-C8-O9 11°; O7-C8-C10-C11 140°, 0.19
3: C2-C3-C4-C5 -179°; C3-C4-C5-O6 0°; C4-C5-O7-C8 174°; C5-O7-C8-O9 124°; O7-C8-C10-C11 134°, 0.41
4: C2-C3-C4-C5 -180°; C3-C4-C5-O6 16°; C4-C5-O7-C8 -39°; C5-O7-C8-O9 -11°; O7-C8-C10-C11 177°, 0.49
5: C2-C3-C4-C5 -176°; C3-C4-C5-O6 48°; C4-C5-O7-C8 64°; C5-O7-C8-O9 5°; O7-C8-C10-C11 -179°, 0.56

C#CCCC(=O)OC(=O)CCc1ccccc1:

1: C2-C3-C4-C5 -179°; C3-C4-C5-O6 -20°; C4-C5-O7-C8 27°; C5-O7-C8-O9 29°; O7-C8-C10-C11 47°, 0.00
2: C2-C3-C4-C5 -67°; C3-C4-C5-O6 -27°; C4-C5-O7-C8 38°; C5-O7-C8-O9 15°; O7-C8-C10-C11 53°, 0.00
3: C2-C3-C4-C5 58°; C3-C4-C5-O6 75°; C4-C5-O7-C8 159°; C5-O7-C8-O9 152°; O7-C8-C10-C11 -145°, 0.10
4: C2-C3-C4-C5 -68°; C3-C4-C5-O6 -27°; C4-C5-O7-C8 46°; C5-O7-C8-O9 18°; O7-C8-C10-C11 123°, 0.73

C#CCCC(=O)OC(=O)CN:

1: C2-C3-C4-C5 -178°; C3-C4-C5-O6 0°; C4-C5-O7-C8 156°; C5-O7-C8-O9 143°; O7-C8-C10-N11 -29°, 0.00
2: C2-C3-C4-C5 -55°; C3-C4-C5-O6 133°; C4-C5-O7-C8 166°; C5-O7-C8-O9 144°; O7-C8-C10-N11 -163°, 0.04
3: C2-C3-C4-C5 -179°; C3-C4-C5-O6 -1°; C4-C5-O7-C8 172°; C5-O7-C8-O9 146°; O7-C8-C10-N11 -161°, 0.16
4: C2-C3-C4-C5 -56°; C3-C4-C5-O6 136°; C4-C5-O7-C8 -51°; C5-O7-C8-O9 -6°; O7-C8-C10-N11 177°, 0.68
5: C2-C3-C4-C5 -180°; C3-C4-C5-O6 1°; C4-C5-O7-C8 179°; C5-O7-C8-O9 -1°; O7-C8-C10-N11 -180°, 0.69

C#CCCC(=O)OC(=O)COC(C)=O:

1: C2-C3-C4-C5 56°; C3-C4-C5-O6 70°; C4-C5-O7-C8 160°; C5-O7-C8-O9 158°; O7-C8-C10-O11 -162°, 0.00
2: C2-C3-C4-C5 179°; C3-C4-C5-O6 3°; C4-C5-O7-C8 -150°; C5-O7-C8-O9 26°; O7-C8-C10-O11 -170°, 0.45
3: C2-C3-C4-C5 178°; C3-C4-C5-O6 -15°; C4-C5-O7-C8 35°; C5-O7-C8-O9 23°; O7-C8-C10-O11 24°, 0.46
4: C2-C3-C4-C5 71°; C3-C4-C5-O6 19°; C4-C5-O7-C8 -169°; C5-O7-C8-O9 -155°; O7-C8-C10-O11 157°, 0.80